Isomers, calculated (gas phase, 298.15 K)

C12H15BrO (±0.6 kcal/mol):

isomer: enthalpy above the lowest of these (kcal/mol)
- CC(C)(C)CC(=O)c1cccc(Br)c1: 0.0
- CC(C)(C)c1cccc(C(=O)CBr)c1: 0.7
- C=C(C)CC[C@H](Br)Oc1ccccc1: 19.7
- Br[C@H](CC1CCC1)Oc1ccccc1: 27.4
- Br[C@H](CCCc1ccccc1)[C@@H]1CO1: 29.2
- Br[C@H](CCOc1ccccc1)C1CC1: 29.4

C12H15NO3 (±0.3 kcal/mol):

- CN(C)/C=C/C(=O)OCOc1ccccc1: 0.0
- CN(C)/C=C\C(=O)OCOc1ccccc1: 5.3

C9H13F3O3 (±0.2 kcal/mol):

- CC(C)(C)/C=C/C(=O)OCOC(F)(F)F: 0.0
- CC(C)(C)/C=C\C(=O)OCOC(F)(F)F: 6.6

C4H2ClN3 (±0.4 kcal/mol):

- N#Cc1c[nH]c(Cl)n1: 0.0
- N#Cc1nc(Cl)c[nH]1: 2.4
- N#Cc1c[nH]nc1Cl: 10.9
- N#Cc1cc(Cl)n[nH]1: 12.9
- N#Cc1cc(Cl)[nH]n1: 13.1
- ClC#Cc1c[nH]nn1: 61.3
- C#Cn1nncc1Cl: 73.8

C11H12N2O3 (±0.3 kcal/mol):

- COC(=O)[C@H]1C(=O)N[C@@H]1c1ccc(N)cc1: 0.0
- COC(=O)[C@H]1C(=O)N[C@H]1c1ccc(N)cc1: 1.4

C16H22N4O3 (±0.3 kcal/mol):

- CO[C@]1(N)Cc2c(ccc3c2CC[C@@H]3NC(=O)CNC(C)=O)N1: 0.0
- CO[C@]1(N)Cc2c(ccc3c2CC[C@H]3NC(=O)CNC(C)=O)N1: 2.8